# Calculated conformers of N#CC/C=N/C(=O)CC#N (isolated molecules, atoms numbered as in the SMILES, hydrogens last, ±0.4 kJ/mol)

conformer  shape                                                  energy above the lowest (kJ/mol)
1          C2-C3-C4-N5 134°; C4-N5-C6-O7 68°; N5-C6-C8-C9 50°     0.00
2          C2-C3-C4-N5 -139°; C4-N5-C6-O7 57°; N5-C6-C8-C9 46°    1.86
3          C2-C3-C4-N5 128°; C4-N5-C6-O7 -47°; N5-C6-C8-C9 -175°  3.36
4          C2-C3-C4-N5 0°; C4-N5-C6-O7 -42°; N5-C6-C8-C9 -174°    4.10
5          C2-C3-C4-N5 -130°; C4-N5-C6-O7 48°; N5-C6-C8-C9 -60°   5.90